**Electron affinities of radicals (computed, gas phase, 298.15 K, ±2 kJ/mol)**

| radical | anion | electron affinity (kJ/mol) |
| --- | --- | --- |
| [C]#Cc1ccnc(C)n1 | [C-]#Cc1ccnc(C)n1 | 357 |
| [C]#Cc1ccnc(N(C)C)n1 | [C-]#Cc1ccnc(N(C)C)n1 | 347 |
| [C]#Cc1ccnc(NC(C)=O)n1 | [C-]#Cc1ccnc(NC(C)=O)n1 | 385 |
| C#Cc1ccnc([N]C(C)=O)n1 | C#Cc1ccnc([N-]C(C)=O)n1 | 307 |
| C#Cc1ccnc(NC([CH2])=O)n1 | C#Cc1ccnc(NC([CH2-])=O)n1 | 198 |